Computed positions (Å), displacements from the relaxed shape (Å), forces (kcal/mol/Å, ±0.2) and work on the way back, half of force times distance (kcal/mol), distorted molecules. Atoms in the order of the SMILES, hydrogens last

C/C=N/C(=O)CCOC:

Positions:
C1 -2.510 1.639 -0.102
C2 -1.842 0.314 -0.223
N3 -1.366 -0.293 0.787
C4 -0.801 -1.567 0.558
O5 -1.437 -2.486 0.102
C6 0.627 -1.697 1.028
C7 1.474 -0.510 0.630
O8 1.405 -0.388 -0.775
C9 2.114 0.742 -1.230
H10 -1.983 2.381 -0.702
H11 -3.526 1.577 -0.491
H12 -2.534 1.958 0.937
H13 -1.769 -0.127 -1.219
H14 0.616 -1.781 2.117
H15 1.026 -2.620 0.613
H16 2.615 -0.673 0.980
H17 1.098 0.403 1.103
H18 2.020 0.772 -2.311
H19 3.173 0.678 -0.963
H20 1.702 1.662 -0.805

Displacements:
C1 0.000 0.000 0.000
C2 0.000 0.000 0.000
N3 0.000 0.000 0.000
C4 0.000 0.000 0.000
O5 0.000 0.000 0.000
C6 0.000 0.000 0.000
C7 0.000 0.000 0.000
O8 0.000 0.000 0.000
C9 0.000 0.000 0.000
H10 0.000 0.000 0.000
H11 0.000 0.000 0.000
H12 0.000 0.000 0.000
H13 0.000 0.000 0.000
H14 0.000 0.000 0.000
H15 0.000 0.000 0.000
H16 0.104 -0.015 0.032
H17 0.000 0.000 0.000
H18 0.000 0.000 0.000
H19 0.000 0.000 0.000
H20 0.000 0.000 0.000

Forces:
C1 0.4 -0.2 0.9
C2 -0.8 1.1 -0.9
N3 0.6 -0.8 1.4
C4 -0.9 0.9 -0.7
O5 0.2 0.0 0.1
C6 3.1 -1.7 0.8
C7 47.7 -7.2 11.5
O8 2.3 0.1 4.3
C9 0.5 -0.4 -0.2
H10 0.1 0.1 -0.1
H11 -0.3 -0.1 -0.1
H12 -0.1 -0.1 -0.6
H13 0.0 -0.2 -0.3
H14 0.0 0.2 -0.5
H15 -0.2 0.4 0.3
H16 -54.6 8.2 -16.3
H17 2.8 -0.4 0.4
H18 -0.2 0.0 -0.4
H19 -0.6 -0.3 0.1
H20 -0.2 0.4 0.2

Work:
C1 0.0
C2 0.0
N3 0.0
C4 0.0
O5 0.0
C6 0.0
C7 0.0
O8 0.0
C9 0.0
H10 0.0
H11 0.0
H12 0.0
H13 0.0
H14 0.0
H15 0.0
H16 3.2
H17 0.0
H18 0.0
H19 0.0
H20 0.0

Sum of the work: 3.2 kcal/mol. Energy above the relaxed shape: 3.5 kcal/mol

C#C/C=C/C=C/C=C/Br:

Positions:
C1 -1.159 -4.575 0.142
C2 -0.393 -3.585 0.055
C3 0.190 -2.386 -0.122
C4 -0.350 -1.138 0.027
C5 0.465 0.092 -0.019
C6 -0.131 1.258 0.069
C7 0.654 2.557 -0.085
C8 0.141 3.691 -0.031
Br9 1.144 5.344 -0.111
H10 -1.723 -5.483 0.194
H11 1.288 -2.486 -0.128
H12 -1.327 -1.119 0.139
H13 1.581 -0.010 -0.237
H14 -1.244 1.381 0.141
H15 1.704 2.448 -0.227
H16 -1.028 3.926 0.051

Displacements:
C1 -0.075 0.036 -0.003
C2 0.081 -0.014 -0.015
C3 -0.080 -0.022 -0.106
C4 -0.055 0.002 -0.009
C5 0.001 0.011 0.030
C6 -0.032 -0.048 0.066
C7 -0.004 0.023 -0.003
C8 0.070 -0.043 0.002
Br9 0.107 0.005 0.034
H10 -0.096 0.037 -0.019
H11 -0.055 -0.032 0.001
H12 0.043 -0.060 -0.009
H13 0.041 -0.006 -0.079
H14 -0.068 -0.007 0.027
H15 -0.029 -0.016 -0.037
H16 -0.035 0.050 -0.022

Forces:
C1 49.9 53.6 -5.3
C2 -110.5 -118.1 4.9
C3 69.2 68.5 15.7
C4 122.0 -24.1 -19.9
C5 19.6 -60.1 -14.2
C6 -11.9 85.0 -12.0
C7 26.1 -152.1 4.1
C8 -119.7 155.2 7.9
Br9 -8.2 -17.7 -1.1
H10 4.9 5.5 1.2
H11 -7.5 11.2 -9.0
H12 -105.1 15.6 13.7
H13 -38.6 4.1 12.1
H14 27.2 -7.8 3.1
H15 16.6 -3.7 0.3
H16 65.9 -15.2 -1.4

Work:
C1 0.9
C2 3.7
C3 4.4
C4 3.3
C5 0.5
C6 2.2
C7 1.8
C8 7.5
Br9 0.5
H10 0.1
H11 0.0
H12 2.8
H13 1.3
H14 0.9
H15 0.2
H16 1.5

Sum of the work: 31.6 kcal/mol. Energy above the relaxed shape: 30.9 kcal/mol

O=C(CCCO)O/N=C\[SiH3]:

Positions:
O1 -1.080 1.735 -0.445
C2 -0.164 1.199 -0.048
C3 -0.010 0.706 1.501
C4 -0.935 -0.673 1.764
C5 -2.447 -0.296 1.391
O6 -2.787 0.901 1.661
O7 0.602 0.554 -0.938
N8 0.405 0.711 -2.119
C9 1.428 0.274 -2.525
Si10 2.869 -0.848 -2.104
H11 1.030 0.413 1.613
H12 -0.238 1.344 2.211
H13 -0.418 -1.478 1.272
H14 -0.905 -0.745 2.829
H15 -3.102 -0.936 1.746
H16 -2.400 -0.408 0.344
H17 -2.607 1.527 1.333
H18 1.477 0.329 -3.934
H19 3.583 -1.245 -3.286
H20 2.377 -2.064 -1.506
H21 3.389 -0.095 -1.084

Displacements:
O1 0.009 -0.043 -0.101
C2 0.050 0.146 -0.085
C3 0.008 0.113 0.048
C4 -0.010 -0.069 -0.007
C5 -0.067 0.077 0.017
O6 0.096 0.044 -0.199
O7 -0.121 0.077 -0.164
N8 -0.136 -0.070 0.037
C9 -0.024 0.102 0.290
Si10 0.083 0.075 -0.050
H11 0.006 0.080 -0.010
H12 0.048 -0.083 0.113
H13 0.140 0.020 0.011
H14 -0.040 0.043 -0.015
H15 -0.103 0.223 -0.056
H16 0.086 0.015 0.056
H17 -0.028 -0.012 0.080
H18 0.104 -0.029 -0.052
H19 -0.020 0.198 -0.122
H20 0.220 -0.027 -0.178
H21 -0.233 0.025 0.063

Forces:
O1 -129.4 105.7 -36.6
C2 38.9 -90.9 101.7
C3 28.3 -114.4 -121.8
C4 0.3 85.1 -2.4
C5 147.6 -41.1 -90.2
O6 -221.3 -424.8 378.9
O7 36.2 -43.2 328.3
N8 -130.4 89.4 -142.5
C9 166.7 -88.5 -299.4
Si10 -46.3 -2.0 -4.4
H11 2.1 -2.4 4.2
H12 -31.3 84.9 64.7
H13 -10.9 -11.5 -5.7
H14 8.9 -10.8 18.0
H15 -67.7 -74.8 46.3
H16 -10.2 -14.7 -41.1
H17 178.2 537.5 -316.1
H18 -7.9 -0.1 86.4
H19 12.1 6.4 -11.4
H20 -8.1 -13.8 6.1
H21 44.1 24.0 37.3

Work:
O1 1.0
C2 10.0
C3 9.3
C4 2.9
C5 7.3
O6 57.7
O7 30.8
N8 -3.1
C9 49.9
Si10 1.9
H11 0.1
H12 0.6
H13 0.9
H14 0.5
H15 6.2
H16 1.7
H17 18.4
H18 2.7
H19 -1.2
H20 1.2
H21 3.7

Sum of the work: 202.4 kcal/mol. Energy above the relaxed shape: 194.5 kcal/mol

COCC(=O)C[C@H](C)O:

Positions:
C1 -0.082 -1.551 3.154
O2 0.050 -1.065 1.825
C3 -1.201 -0.431 1.469
C4 -1.097 0.017 0.063
O5 -2.023 0.371 -0.499
C6 0.270 0.227 -0.543
C7 0.154 0.758 -2.024
C8 1.567 0.819 -2.512
O9 -0.381 1.997 -2.033
H10 -0.764 -2.316 3.308
H11 -0.189 -0.685 3.871
H12 0.928 -2.019 3.382
H13 -1.458 0.391 2.106
H14 -1.956 -1.212 1.530
H15 0.835 -0.840 -0.492
H16 0.894 0.864 0.051
H17 -0.331 0.044 -2.640
H18 1.606 1.302 -3.591
H19 2.074 -0.121 -2.555
H20 2.246 1.564 -1.979
H21 -1.287 1.908 -1.687

Displacements:
C1 -0.077 -0.010 -0.024
O2 0.003 0.020 -0.018
C3 -0.037 0.060 0.011
C4 -0.024 -0.045 0.012
O5 0.072 -0.048 0.001
C6 -0.015 0.047 0.039
C7 -0.081 0.025 -0.026
C8 -0.054 -0.041 0.077
O9 -0.035 -0.030 -0.018
H10 0.030 -0.030 -0.001
H11 -0.004 0.026 0.004
H12 -0.030 -0.028 -0.021
H13 -0.037 0.044 -0.013
H14 0.039 -0.008 0.039
H15 0.076 -0.036 0.059
H16 -0.004 0.042 -0.007
H17 0.033 -0.011 -0.026
H18 0.048 0.036 0.005
H19 -0.041 -0.012 0.073
H20 0.023 0.028 0.004
H21 -0.031 -0.006 0.037

Forces:
C1 94.3 39.7 14.8
O2 -32.9 9.0 16.1
C3 30.1 -53.1 1.1
C4 141.8 -9.2 64.8
O5 -154.0 43.9 -86.1
C6 14.5 -77.4 -27.7
C7 60.4 -37.3 56.7
C8 37.8 73.6 -57.7
O9 -37.7 41.6 -1.7
H10 -43.6 -27.0 -0.7
H11 -6.1 -22.4 -14.0
H12 -25.6 13.9 -3.5
H13 -0.6 13.0 11.2
H14 -11.1 4.6 1.0
H15 -27.9 53.7 -6.5
H16 3.8 12.0 8.6
H17 -23.6 -15.6 -11.2
H18 -6.8 -27.9 41.4
H19 1.7 -14.1 0.7
H20 -25.4 -24.0 -1.1
H21 11.1 3.1 -6.3

Work:
C1 4.0
O2 0.1
C3 2.1
C4 1.1
O5 6.6
C6 2.5
C7 3.6
C8 4.8
O9 -0.1
H10 0.2
H11 0.3
H12 -0.2
H13 -0.2
H14 0.2
H15 2.2
H16 -0.2
H17 0.2
H18 0.6
H19 -0.1
H20 0.6
H21 0.3

Sum of the work: 28.7 kcal/mol. Energy above the relaxed shape: 28.9 kcal/mol

C=Cc1cccc(NC(C)=O)c1:

Positions:
C1 -3.430 -0.162 -1.117
C2 -2.790 0.993 -0.956
C3 -1.401 1.213 -0.516
C4 -0.886 2.510 -0.485
C5 0.443 2.698 -0.082
C6 1.204 1.618 0.261
C7 0.719 0.286 0.251
N8 1.569 -0.716 0.629
C9 1.386 -2.069 0.632
C10 2.539 -2.876 1.045
O11 0.345 -2.566 0.277
C12 -0.633 0.119 -0.156
H13 -4.469 -0.194 -1.436
H14 -2.946 -1.087 -0.967
H15 -3.350 1.898 -1.139
H16 -1.521 3.332 -0.808
H17 0.820 3.697 -0.054
H18 2.270 1.797 0.584
H19 2.471 -0.416 0.924
H20 2.237 -3.816 1.474
H21 3.247 -2.310 1.702
H22 3.147 -3.131 0.108
H23 -0.995 -0.886 -0.116

Displacements:
C1 -0.002 -0.007 0.001
C2 0.015 -0.020 -0.016
C3 0.011 0.013 -0.004
C4 0.001 0.018 -0.009
C5 0.013 -0.004 0.000
C6 -0.025 -0.013 -0.019
C7 0.010 -0.046 0.002
N8 -0.008 -0.010 -0.005
C9 0.020 -0.009 0.032
C10 -0.035 0.000 0.049
O11 0.025 0.011 0.016
C12 -0.026 0.003 -0.013
H13 -0.010 -0.010 0.003
H14 -0.011 0.017 -0.011
H15 0.004 -0.030 -0.009
H16 -0.011 0.003 -0.048
H17 -0.015 -0.007 0.002
H18 0.017 0.001 -0.004
H19 -0.021 -0.003 -0.001
H20 0.006 -0.017 0.021
H21 0.013 0.041 0.019
H22 0.012 -0.003 0.011
H23 -0.007 0.004 0.037

Forces:
C1 -12.2 8.9 -6.3
C2 -3.1 14.2 2.7
C3 -14.1 -1.0 -7.5
C4 3.6 -7.0 -1.0
C5 -33.2 3.1 -10.6
C6 50.1 -19.5 19.5
C7 -46.4 46.6 -21.6
N8 21.9 -12.8 10.0
C9 -22.2 12.3 -7.5
C10 63.3 -0.1 -18.0
O11 -17.4 -13.2 -4.4
C12 46.5 -10.1 19.8
H13 6.2 2.3 2.0
H14 9.3 -21.3 3.9
H15 -1.3 4.7 -1.3
H16 5.2 -1.8 3.9
H17 9.7 7.5 1.6
H18 -27.4 -5.8 -8.4
H19 9.4 5.7 3.2
H20 -3.6 -1.4 5.8
H21 -14.8 -14.5 -7.6
H22 -19.6 7.5 26.9
H23 -9.7 -4.2 -4.9

Work:
C1 0.0
C2 0.2
C3 0.1
C4 0.1
C5 0.2
C6 0.7
C7 1.3
N8 0.0
C9 0.4
C10 1.5
O11 0.3
C12 0.7
H13 0.0
H14 0.3
H15 0.1
H16 0.1
H17 0.1
H18 0.2
H19 0.1
H20 -0.1
H21 0.5
H22 0.0
H23 0.1

Sum of the work: 7.0 kcal/mol. Energy above the relaxed shape: 7.0 kcal/mol